## Geometry (calculated, gas phase, Å, at the energy minimum)

### CC(=O)[C@H]1C[C@H](CN)CS1, C7H13NOS

23
CC(=O)[C@H]1C[C@H](CN)CS1
H -2.937 1.586 -1.217
C -0.598 0.318 -0.701
C 1.243 -0.724 0.541
H -2.135 -0.601 -1.870
H 1.109 -0.971 4.014
N -2.282 1.540 -1.988
H 0.774 -1.127 -1.513
H -0.045 2.418 -0.452
C 1.644 -0.931 3.071
C 0.238 -0.952 -0.577
S 1.722 1.048 0.437
H -0.901 0.228 -2.816
H 2.148 -1.321 0.419
H -1.204 0.410 0.204
H 2.316 -1.787 2.997
C 0.667 -0.977 1.926
O -0.509 -1.215 2.090
H 0.826 1.573 -1.739
H -2.833 1.563 -2.835
H 2.252 -0.029 3.021
C -1.512 0.300 -1.912
C 0.398 1.470 -0.742
H -0.381 -1.820 -0.358

Rotational constants (GHz): 2.002, 0.732, 0.615

### CC(=O)[C@H]1C[C@@H](CN)CS1, C7H13NOS

23
CC(=O)[C@H]1C[C@@H](CN)CS1
H 1.947 -0.375 0.059
H 0.116 -1.437 1.305
H -1.021 -1.065 0.011
C -2.305 2.083 2.179
H 3.150 -1.572 -1.809
H 1.512 1.097 -1.828
C -1.941 0.901 1.320
C 1.166 -1.774 -1.366
H 0.053 0.802 2.097
H -2.022 1.872 3.212
S 0.195 1.929 -0.013
H -3.372 2.268 2.123
C -0.450 0.647 1.143
H -1.752 2.967 1.863
N 2.268 -1.585 -2.306
H 2.317 -2.358 -2.955
H 0.248 -1.906 -1.943
C -0.127 -0.712 0.528
H 1.277 -2.661 -0.732
O -2.778 0.201 0.797
C 0.670 0.707 -1.263
H -0.159 0.520 -1.946
C 1.009 -0.552 -0.478

Rotational constants (GHz): 2.413, 0.643, 0.557